Heats of reaction (computed, isolated molecules, 298.15 K, ±3 kJ/mol)

reaction,type,reaction enthalpy (kJ/mol),Gibbs energy of reaction (kJ/mol)
NC(=O)CCCCC=O + NO ⇌ NC(=O)CCCCC=NO + O,oxime formation,-47.0,-48.2
NC(=O)CCCCC=O + C ⇌ CCCCCC=O + NC=O,exchange of groups with methane,43.8,28.1
NC(=O)CCCCC=O + O ⇌ NC(=O)CCCCC(O)O,hydration of the carbonyl group,-30.8,17.0
NC(=O)CCCCC=O + ClCl ⇌ NC(=O)CCCC(Cl)C=O + Cl,chlorination of a saturated carbon,-113.9,-118.1
NC(=O)CCCCCc1ccccc1 + O[N+](=O)[O-] ⇌ NC(=O)CCCCCc1cccc([N+](=O)[O-])c1 + O,nitration of the aromatic ring with nitric acid,-126.1,-124.2
NC(=O)CCCCCc1ccccc1 + C ⇌ CCCCCCc1ccccc1 + NC=O,exchange of groups with methane,43.0,27.2
NC(=O)CCCCCc1ccccc1 + O ⇌ N + O=C(O)CCCCCc1ccccc1,hydrolysis of the C(=O)-N bond,6.2,4.9
NC(=O)CCCCCc1ccccc1 + C ⇌ CC(N)=O + CCCCCc1ccccc1,exchange of groups with methane,18.6,-2.0
NC(=O)CCCCOP(=O)(O)O + O ⇌ N + O=C(O)CCCCOP(=O)(O)O,hydrolysis of the C(=O)-N bond,26.1,25.1
NC(=O)CCCCOP(=O)(O)O + C ⇌ CCCCC(N)=O + COP(=O)(O)O,exchange of groups with methane,60.7,35.1
NC(=O)CCCCOP(=O)(O)O + ClCl ⇌ NC(=O)C(Cl)CCCOP(=O)(O)O + Cl,chlorination of a saturated carbon,-111.7,-109.0
NC(=O)CCCCOP(=O)(O)O + C ⇌ CCC(N)=O + CCCOP(=O)(O)O,exchange of groups with methane,47.5,21.3
NC(=O)CCCCOS(=O)(=O)O + C ⇌ CCCC(N)=O + CCOS(=O)(=O)O,exchange of groups with methane,41.1,15.6
NC(=O)CCCCOS(=O)(=O)O + ClCl ⇌ NC(=O)CCC(Cl)COS(=O)(=O)O + Cl,chlorination of a saturated carbon,-116.8,-115.7
NC(=O)CCCCOS(=O)(=O)O + O ⇌ NC(=O)CCCCO + O=S(=O)(O)O,hydrolysis of the sulfonate or sulfate,42.9,29.4
NC(=O)CCCCOS(=O)(=O)O + ClCl ⇌ NC(=O)C(Cl)CCCOS(=O)(=O)O + Cl,chlorination of a saturated carbon,-119.3,-116.8